## Geometry of NS(=O)(=O)c1cccnc1/N=C/c1ccccc1, C12H11N3O2S, calculated (isolated molecules, Å, at the energy minimum)

29
NS(=O)(=O)c1cccnc1/N=C/c1ccccc1 C12H11N3O2S
H -0.424 0.317 4.730
H -1.082 1.456 -0.881
O 0.396 -1.885 4.039
H 1.565 -1.320 0.982
C 0.352 -1.227 -4.628
C -0.461 0.853 3.793
N 1.610 -1.737 1.907
H -1.026 3.865 2.383
C -0.778 2.203 3.724
C -0.539 0.586 -3.325
C 0.731 -1.883 -3.457
C 0.485 -1.304 -2.223
H 1.211 -2.850 -3.512
H -0.586 0.512 -5.468
H 2.379 -1.394 2.465
N 0.099 0.178 0.224
C -0.182 0.179 2.615
C -0.792 2.812 2.477
N -0.519 2.176 1.335
H 0.545 -1.683 -5.588
H -1.039 1.544 -3.264
C -0.417 0.592 -0.871
O -0.803 -2.220 1.885
C -0.145 -0.057 -2.151
S 0.181 -1.555 2.668
H -1.001 2.772 4.613
H 0.752 -1.815 -1.309
C -0.227 0.878 1.399
C -0.285 0.006 -4.562

Rotational constants (GHz): 0.716, 0.231, 0.182